## Conformers of CC#CC(=O)CC(=O)N(C)C, calculated (isolated molecules, atoms numbered as in the SMILES, hydrogens last, machine-learned potential, ±0.1 kcal/mol)

conformer,shape,energy above the lowest (kcal/mol)
1,C3-C4-C6-C7 -59°; C4-C6-C7-O8 106°; C6-C7-N9-C10 -2°,0.00
2,C3-C4-C6-C7 -59°; C4-C6-C7-O8 106°; C6-C7-N9-C10 2°,0.01
3,C3-C4-C6-C7 -62°; C4-C6-C7-O8 106°; C6-C7-N9-C10 -6°,0.02
4,C3-C4-C6-C7 -56°; C4-C6-C7-O8 107°; C6-C7-N9-C10 179°,0.02
5,C3-C4-C6-C7 -174°; C4-C6-C7-O8 105°; C6-C7-N9-C10 14°,0.22